## Vibrations, computed (gas phase, harmonic)

### N#COB(OC(F)F)c1nsc(Cl)n1, C4HBClF2N3O2S

Frequencies (harmonic, cm-1): 21, 48, 61, 76, 92, 107, 149, 182, 229, 257, 305, 345, 397, 486, 498, 520, 550, 566, 603, 637, 697, 741, 756, 838, 914, 1041, 1095, 1124, 1141, 1189, 1251, 1344, 1377, 1402, 1433, 1459, 1501, 2329, 3178
Zero-point energy: 185 kJ/mol
Entropy at 298.15 K (vibrations below 60 cm^-1 counted as 60): 489.4 J/(mol K)
Rotational constants (GHz): 0.804, 0.334, 0.246

### N#COC(=O)[C@]1(Cl)C[C@H](F)CS1, C6H5ClFNO2S

Frequencies (harmonic, cm-1): 50, 57, 77, 102, 135, 181, 196, 249, 274, 330, 375, 421, 455, 465, 472, 484, 625, 655, 767, 774, 801, 877, 899, 928, 1031, 1050, 1104, 1133, 1137, 1143, 1209, 1246, 1269, 1317, 1383, 1404, 1482, 1503, 1869, 2321, 3073, 3081, 3090, 3149, 3152
Zero-point energy: 286 kJ/mol
Entropy at 298.15 K (vibrations below 60 cm^-1 counted as 60): 456.2 J/(mol K)
Rotational constants (GHz): 1.360, 0.440, 0.428

### N#COC(=O)[C@H]1NNC[C@H]1O[C@H]1CCOC1, C9H13N3O4

Frequencies (harmonic, cm-1): 24, 27, 50, 66, 83, 93, 116, 146, 158, 201, 210, 268, 322, 361, 425, 451, 461, 464, 494, 621, 676, 709, 762, 781, 801, 847, 849, 866, 883, 898, 912, 928, 936, 957, 991, 1012, 1017, 1065, 1072, 1081, 1121, 1129, 1133, 1145, 1164, 1180, 1207, 1236, 1260, 1266, 1283, 1303, 1314, 1332, 1338, 1352, 1367, 1375, 1410, 1413, 1454, 1484, 1500, 1516, 1529, 1540, 1889, 2320, 3004, 3041, 3057, 3058, 3062, 3075, 3077, 3097, 3105, 3117, 3142, 3502, 3529
Zero-point energy: 613 kJ/mol
Entropy at 298.15 K (vibrations below 60 cm^-1 counted as 60): 519.6 J/(mol K)
Rotational constants (GHz): 0.723, 0.507, 0.347

### N#COC(=O)[C@H]1NNC[C@@H]1O[C@@H]1CCOC1, C9H13N3O4

Frequencies (harmonic, cm-1): 17, 29, 37, 47, 72, 92, 124, 146, 190, 215, 246, 270, 319, 395, 431, 442, 456, 487, 494, 636, 670, 692, 716, 737, 771, 805, 848, 865, 890, 902, 924, 944, 957, 966, 994, 1010, 1023, 1079, 1087, 1092, 1106, 1120, 1135, 1150, 1165, 1197, 1217, 1241, 1259, 1275, 1281, 1295, 1311, 1333, 1340, 1355, 1366, 1380, 1401, 1430, 1455, 1477, 1487, 1512, 1526, 1541, 1878, 2318, 3010, 3034, 3036, 3046, 3065, 3073, 3101, 3121, 3126, 3135, 3142, 3507, 3540
Zero-point energy: 614 kJ/mol
Entropy at 298.15 K (vibrations below 60 cm^-1 counted as 60): 520.3 J/(mol K)
Rotational constants (GHz): 0.901, 0.296, 0.253

### N#COC(=O)N1CC[C@H]2O[C@](C#N)(C=O)C[C@H]2C1, C11H11N3O4

Frequencies (harmonic, cm-1): 18, 36, 57, 65, 73, 95, 115, 152, 167, 182, 201, 278, 308, 344, 363, 399, 413, 436, 460, 479, 488, 514, 545, 563, 612, 664, 693, 710, 737, 788, 807, 825, 872, 915, 939, 952, 974, 992, 1021, 1023, 1056, 1070, 1096, 1117, 1137, 1161, 1185, 1218, 1240, 1247, 1272, 1287, 1311, 1331, 1361, 1367, 1386, 1393, 1404, 1420, 1426, 1476, 1478, 1490, 1505, 1515, 1790, 1852, 2288, 2323, 2989, 3020, 3053, 3054, 3073, 3083, 3090, 3108, 3141, 3147, 3174
Zero-point energy: 577 kJ/mol
Entropy at 298.15 K (vibrations below 60 cm^-1 counted as 60): 541.5 J/(mol K)
Rotational constants (GHz): 1.134, 0.209, 0.204